Proton affinities of FC(F)(F)N1CCOC(Cc2ccccc2)C1, computed (gas phase, 298.15 K, ±0.6 kcal/mol)

ion formed,atom,proton affinity (kcal/mol)
FC(F)(F)[NH+]1CCOC(Cc2ccccc2)C1,N,208.3
FC(F)(F)N1CC[OH+]C(Cc2ccccc2)C1,O,198.6